Proton affinities (computed, gas phase, 298.15 K, machine-learned potential, ±0.5 kcal/mol)

C#CCOO

ion formed	atom	proton affinity (kcal/mol)
C#CC[OH+]O	O	173.3
C#CCO[OH2+]	O	170.8

COC(=O)C(N)CO

ion formed	atom	proton affinity (kcal/mol)
COC(=O)C([NH3+])CO	N	221.4
COC(=[OH+])C(N)CO	O	211.1

CSCCCC(N)=O

ion formed	atom	proton affinity (kcal/mol)
CSCCCC(N)=[OH+]	O	219.8
C[SH+]CCCC(N)=O	S	208.0

NC(=O)C1CCN1

ion formed	atom	proton affinity (kcal/mol)
NC(=O)C1CC[NH2+]1	N	226.1
NC(=[OH+])C1CCN1	O	218.1

CC(=O)NC1CCOC1

ion formed	atom	proton affinity (kcal/mol)
CC(=[OH+])NC1CCOC1	O	222.4